# Electron affinities of radicals, computed (isolated molecules, 298.15 K, from a machine-learned potential, ±2 kJ/mol)

radical	anion	electron affinity (kJ/mol)
C1=CC(c2cccs2)C=C[N]1	C1=CC(c2cccs2)C=C[N-]1	161
[CH2]S(=O)(=O)C(O)C(=O)OCC1CC1	[CH2-]S(=O)(=O)C(O)C(=O)OCC1CC1	257
CS(=O)(=O)[C](O)C(=O)OCC1CC1	CS(=O)(=O)[C-](O)C(=O)OCC1CC1	230
[O]CCOC(=O)c1cccc(O)c1	O=C(OCC[O-])c1cccc(O)c1	235
[O]c1cccc(C(=O)OCCO)c1	O=C(OCCO)c1cccc([O-])c1	266
C=CCCOC[CH]C#N	C=CCCOC[CH-]C#N	175
[NH]CCc1cccc(CN)c1	[NH-]CCc1cccc(CN)c1	99
[NH]Cc1cccc(CCN)c1	[NH-]Cc1cccc(CCN)c1	102
[CH2]C(=O)Oc1cccc(OCBr)c1	[CH2-]C(=O)Oc1cccc(OCBr)c1	226
C=CC1=Nc2ccc(Cl)cc2[N]1	C=Cc1nc2ccc(Cl)cc2[n-]1	319